Computed heats of reaction (isolated molecules, 298.15 K, ±0.5 to 1 kcal/mol)

reaction: type; ΔH (kcal/mol)
C#Cc1nc2c(s1)CC(C=C(F)c1ccsc1C=O)C2 + hydrogen bromide, Br -> C#Cc1nc2c(s1)CC(C(Br)C(F)c1ccsc1C=O)C2: addition of hydrogen bromide to the C=C bond; -14.1
CN(C)C1CCNC1 + chlorine, ClCl -> CN(C)C1CNC(Cl)C1 + hydrogen chloride, Cl: chlorination of a saturated carbon; -37.0
NCCS(=O)(=O)O + methane, C -> ethylamine, CCN + CS(=O)(=O)O: exchange of groups with methane; 8.8